Conformers (computed, isolated molecules, atoms numbered as in the SMILES, hydrogens last, ±0.1 kcal/mol)

O=C(/C=C/c1ccco1)OCC1CCC1:

conformer  shape                                                                                             relative energy (kcal/mol)
1          O1-C2-C3-C4 0°; C3-C4-C5-C6 179°; O1-C2-O10-C11 0°; C2-O10-C11-C12 179°; O10-C11-C12-C13 173°     0.00
2          O1-C2-C3-C4 2°; C3-C4-C5-C6 -179°; O1-C2-O10-C11 2°; C2-O10-C11-C12 83°; O10-C11-C12-C13 64°      0.00
3          O1-C2-C3-C4 1°; C3-C4-C5-C6 -179°; O1-C2-O10-C11 2°; C2-O10-C11-C12 96°; O10-C11-C12-C13 -179°    0.18
4          O1-C2-C3-C4 -1°; C3-C4-C5-C6 179°; O1-C2-O10-C11 0°; C2-O10-C11-C12 179°; O10-C11-C12-C13 71°     0.35
5          O1-C2-C3-C4 180°; C3-C4-C5-C6 -180°; O1-C2-O10-C11 0°; C2-O10-C11-C12 180°; O10-C11-C12-C13 -53°  0.64

O=C(/C=C\c1ccco1)OCC1CCC1:

conformer  shape                                                                                           relative energy (kcal/mol)
1          O1-C2-C3-C4 2°; C3-C4-C5-C6 -1°; O1-C2-O10-C11 -1°; C2-O10-C11-C12 180°; O10-C11-C12-C13 -55°   0.00
2          O1-C2-C3-C4 1°; C3-C4-C5-C6 -1°; O1-C2-O10-C11 1°; C2-O10-C11-C12 82°; O10-C11-C12-C13 170°     0.05
3          O1-C2-C3-C4 4°; C3-C4-C5-C6 -2°; O1-C2-O10-C11 -1°; C2-O10-C11-C12 -177°; O10-C11-C12-C13 173°  0.06
4          O1-C2-C3-C4 5°; C3-C4-C5-C6 -3°; O1-C2-O10-C11 0°; C2-O10-C11-C12 -180°; O10-C11-C12-C13 -70°   0.06
5          O1-C2-C3-C4 -2°; C3-C4-C5-C6 0°; O1-C2-O10-C11 -2°; C2-O10-C11-C12 -96°; O10-C11-C12-C13 179°   0.27

O=C(/C=C/c1ccco1)OCCCl:

conformer  shape                                                                                             relative energy (kcal/mol)
1          O1-C2-C3-C4 -1°; C3-C4-C5-C6 180°; O1-C2-O10-C11 -1°; C2-O10-C11-C12 81°; O10-C11-C12-Cl13 175°   0.00
2          O1-C2-C3-C4 0°; C3-C4-C5-C6 -180°; O1-C2-O10-C11 0°; C2-O10-C11-C12 79°; O10-C11-C12-Cl13 64°     0.16
3          O1-C2-C3-C4 0°; C3-C4-C5-C6 -180°; O1-C2-O10-C11 0°; C2-O10-C11-C12 180°; O10-C11-C12-Cl13 -180°  0.49
4          O1-C2-C3-C4 0°; C3-C4-C5-C6 179°; O1-C2-O10-C11 1°; C2-O10-C11-C12 179°; O10-C11-C12-Cl13 -68°    0.56
5          O1-C2-C3-C4 -177°; C3-C4-C5-C6 -180°; O1-C2-O10-C11 1°; C2-O10-C11-C12 79°; O10-C11-C12-Cl13 65°  0.68

O=C(/C=C\c1ccco1)OCCF:

conformer  shape                                                                                             relative energy (kcal/mol)
1          O1-C2-C3-C4 -2°; C3-C4-C5-C6 1°; O1-C2-O10-C11 0°; C2-O10-C11-C12 81°; O10-C11-C12-F13 67°        0.00
2          O1-C2-C3-C4 3°; C3-C4-C5-C6 -1°; O1-C2-O10-C11 0°; C2-O10-C11-C12 82°; O10-C11-C12-F13 66°        0.01
3          O1-C2-C3-C4 3°; C3-C4-C5-C6 -2°; O1-C2-O10-C11 -1°; C2-O10-C11-C12 -178°; O10-C11-C12-F13 70°     0.21
4          O1-C2-C3-C4 0°; C3-C4-C5-C6 0°; O1-C2-O10-C11 1°; C2-O10-C11-C12 -84°; O10-C11-C12-F13 -176°      0.86
5          O1-C2-C3-C4 134°; C3-C4-C5-C6 168°; O1-C2-O10-C11 -7°; C2-O10-C11-C12 -171°; O10-C11-C12-F13 72°  3.35

O=C(/C=C/c1ccco1)OCOC(F)(F)F:

conformer  shape                                                                                              relative energy (kcal/mol)
1          O1-C2-C3-C4 0°; C3-C4-C5-C6 -180°; O1-C2-O10-C11 2°; C2-O10-C11-O12 83°; O10-C11-O12-C13 87°       0.00
2          O1-C2-C3-C4 -175°; C3-C4-C5-C6 -180°; O1-C2-O10-C11 6°; C2-O10-C11-O12 83°; O10-C11-O12-C13 86°    0.42
3          O1-C2-C3-C4 0°; C3-C4-C5-C6 -180°; O1-C2-O10-C11 0°; C2-O10-C11-O12 179°; O10-C11-O12-C13 92°      1.18
4          O1-C2-C3-C4 -1°; C3-C4-C5-C6 179°; O1-C2-O10-C11 3°; C2-O10-C11-O12 84°; O10-C11-O12-C13 -159°     1.31
5          O1-C2-C3-C4 -179°; C3-C4-C5-C6 180°; O1-C2-O10-C11 1°; C2-O10-C11-O12 -178°; O10-C11-O12-C13 -87°  1.61

O=C(/C=C\c1ccco1)OCOC(F)(F)F:

conformer  shape                                                                                              relative energy (kcal/mol)
1          O1-C2-C3-C4 -2°; C3-C4-C5-C6 2°; O1-C2-O10-C11 1°; C2-O10-C11-O12 176°; O10-C11-O12-C13 -92°       0.00
2          O1-C2-C3-C4 123°; C3-C4-C5-C6 171°; O1-C2-O10-C11 -9°; C2-O10-C11-O12 180°; O10-C11-O12-C13 74°    2.91
3          O1-C2-C3-C4 162°; C3-C4-C5-C6 174°; O1-C2-O10-C11 -1°; C2-O10-C11-O12 -82°; O10-C11-O12-C13 -63°   3.23
4          O1-C2-C3-C4 128°; C3-C4-C5-C6 171°; O1-C2-O10-C11 -7°; C2-O10-C11-O12 -174°; O10-C11-O12-C13 -91°  3.61